**Conformers (computed, isolated molecules, atoms numbered as in the SMILES, hydrogens last, ±0.1 kcal/mol)**

**O=C[C@H]1CC[C@@H](C=O)C1=O**

conformer,shape,ΔE (kcal/mol)
1,O1-C2-C3-C4 8°; C5-C6-C7-O8 -5°,0.00
2,O1-C2-C3-C4 -89°; C5-C6-C7-O8 -116°,2.94

**F/C=C(/CF)C1CC1**

conformer,shape,ΔE (kcal/mol)
1,C2-C3-C4-F5 -115°; C2-C3-C6-C7 -38°,0.00
2,C2-C3-C4-F5 0°; C2-C3-C6-C7 -41°,0.71

**F/C=C(\CF)C1CC1**

conformer,shape,ΔE (kcal/mol)
1,C2-C3-C4-F5 -123°; C2-C3-C6-C7 -29°,0.00
2,C2-C3-C4-F5 21°; C2-C3-C6-C7 103°,3.34

**Cc1cccc(OCO[C@H](CNCF)C(C)C)c1**

conformer,shape,ΔE (kcal/mol)
1,C5-C6-O7-C8 -5°; C6-O7-C8-O9 70°; O7-C8-O9-C10 78°; C8-O9-C10-C11 -78°; O9-C10-C11-N12 -50°,0.00
2,C5-C6-O7-C8 6°; C6-O7-C8-O9 -73°; O7-C8-O9-C10 -74°; C8-O9-C10-C11 -98°; O9-C10-C11-N12 -176°,0.02
3,C5-C6-O7-C8 -172°; C6-O7-C8-O9 -74°; O7-C8-O9-C10 -73°; C8-O9-C10-C11 -101°; O9-C10-C11-N12 70°,0.21
4,C5-C6-O7-C8 7°; C6-O7-C8-O9 -71°; O7-C8-O9-C10 -64°; C8-O9-C10-C11 -122°; O9-C10-C11-N12 70°,0.37
5,C5-C6-O7-C8 -171°; C6-O7-C8-O9 -71°; O7-C8-O9-C10 -57°; C8-O9-C10-C11 -59°; O9-C10-C11-N12 -38°,2.02

**CO[C@H](Oc1nc(C(C)C)ncc1CN)C(=O)CSC**

conformer,shape,ΔE (kcal/mol)
1,C1-O2-C3-O4 -67°; O2-C3-O4-C5 158°; C3-O4-C5-N6 0°; N6-C7-C8-C9 -73°; C12-C13-C14-N15 -106°,0.00
2,C1-O2-C3-O4 60°; O2-C3-O4-C5 160°; C3-O4-C5-N6 -11°; N6-C7-C8-C9 53°; C12-C13-C14-N15 10°,1.01
3,C1-O2-C3-O4 -72°; O2-C3-O4-C5 110°; C3-O4-C5-N6 -10°; N6-C7-C8-C9 113°; C12-C13-C14-N15 8°,2.21
4,C1-O2-C3-O4 -66°; O2-C3-O4-C5 -74°; C3-O4-C5-N6 -5°; N6-C7-C8-C9 -108°; C12-C13-C14-N15 10°,2.66
5,C1-O2-C3-O4 -64°; O2-C3-O4-C5 -72°; C3-O4-C5-N6 -5°; N6-C7-C8-C9 -85°; C12-C13-C14-N15 1°,3.04

**C=CCCCCC(N)=O**

conformer,shape,ΔE (kcal/mol)
1,C1-C2-C3-C4 -120°; C2-C3-C4-C5 -178°; C3-C4-C5-C6 179°; C4-C5-C6-C7 -68°; C5-C6-C7-N8 150°,0.00
2,C1-C2-C3-C4 -118°; C2-C3-C4-C5 66°; C3-C4-C5-C6 178°; C4-C5-C6-C7 -68°; C5-C6-C7-N8 150°,0.08
3,C1-C2-C3-C4 -117°; C2-C3-C4-C5 -178°; C3-C4-C5-C6 -177°; C4-C5-C6-C7 69°; C5-C6-C7-N8 -150°,0.18
4,C1-C2-C3-C4 125°; C2-C3-C4-C5 -64°; C3-C4-C5-C6 178°; C4-C5-C6-C7 -68°; C5-C6-C7-N8 154°,0.20
5,C1-C2-C3-C4 -118°; C2-C3-C4-C5 -179°; C3-C4-C5-C6 -179°; C4-C5-C6-C7 179°; C5-C6-C7-N8 179°,0.65